**Addition of hydrogen cyanide to the carbonyl group with C#N by substituent, calculated (isolated molecules, 298.15 K, machine-learned potential, ±0.03 eV)**

substituent	molecule	product	reaction enthalpy (eV)
amino	NCC(=O)CC1CC1	N#CC(O)(CN)CC1CC1	-0.654
methoxycarbonyl	COC(=O)CC(=O)CC1CC1	COC(=O)CC(O)(C#N)CC1CC1	-0.633
aminomethyl	NCCC(=O)CC1CC1	N#CC(O)(CCN)CC1CC1	-0.624
methoxy	COCC(=O)CC1CC1	COCC(O)(C#N)CC1CC1	-0.620
carboxy	O=C(O)CC(=O)CC1CC1	N#CC(O)(CC(=O)O)CC1CC1	-0.606
acetamido	CC(=O)NCC(=O)CC1CC1	CC(=O)NCC(O)(C#N)CC1CC1	-0.599
dimethylamino	CN(C)CC(=O)CC1CC1	CN(C)CC(O)(C#N)CC1CC1	-0.598
chloro	O=C(CCl)CC1CC1	N#CC(O)(CCl)CC1CC1	-0.585
vinyl	C=CCC(=O)CC1CC1	C=CCC(O)(C#N)CC1CC1	-0.583
carbamoyl	NC(=O)CC(=O)CC1CC1	N#CC(O)(CC(N)=O)CC1CC1	-0.577
acetoxy	CC(=O)OCC(=O)CC1CC1	CC(=O)OCC(O)(C#N)CC1CC1	-0.576
propynyl	CC#CCC(=O)CC1CC1	CC#CCC(O)(C#N)CC1CC1	-0.573
2-thienyl	O=C(Cc1cccs1)CC1CC1	N#CC(O)(Cc1cccs1)CC1CC1	-0.560
nitro	O=C(CC1CC1)C[N+](=O)[O-]	N#CC(O)(CC1CC1)C[N+](=O)[O-]	-0.558
cyclopropyl	O=C(CC1CC1)CC1CC1	N#CC(O)(CC1CC1)CC1CC1	-0.556
fluoro	O=C(CF)CC1CC1	N#CC(O)(CF)CC1CC1	-0.555
phenyl	O=C(Cc1ccccc1)CC1CC1	N#CC(O)(Cc1ccccc1)CC1CC1	-0.553
ethynyl	C#CCC(=O)CC1CC1	C#CCC(O)(C#N)CC1CC1	-0.552
methyl	CCC(=O)CC1CC1	CCC(O)(C#N)CC1CC1	-0.547
ethyl	CCCC(=O)CC1CC1	CCCC(O)(C#N)CC1CC1	-0.545
bromo	O=C(CBr)CC1CC1	N#CC(O)(CBr)CC1CC1	-0.545
mercapto	O=C(CS)CC1CC1	N#CC(O)(CS)CC1CC1	-0.542
H	(2-oxopropyl)cyclopropane (CC(=O)CC1CC1)	CC(O)(C#N)CC1CC1	-0.541
methylsulfonyl	CS(=O)(=O)CC(=O)CC1CC1	CS(=O)(=O)CC(O)(C#N)CC1CC1	-0.539
methylthio	CSCC(=O)CC1CC1	CSCC(O)(C#N)CC1CC1	-0.536
cyano	N#CCC(=O)CC1CC1	N#CCC(O)(C#N)CC1CC1	-0.519
benzyl	O=C(CCc1ccccc1)CC1CC1	N#CC(O)(CCc1ccccc1)CC1CC1	-0.514
hydroxy	O=C(CO)CC1CC1	N#CC(O)(CO)CC1CC1	-0.495
trifluoromethyl	O=C(CC1CC1)CC(F)(F)F	N#CC(O)(CC1CC1)CC(F)(F)F	-0.488
isopropyl	CC(C)CC(=O)CC1CC1	CC(C)CC(O)(C#N)CC1CC1	-0.479
tert-butyl	CC(C)(C)CC(=O)CC1CC1	CC(C)(C)CC(O)(C#N)CC1CC1	-0.440
hydroxymethyl	O=C(CCO)CC1CC1	N#CC(O)(CCO)CC1CC1	-0.422